## Geometry of CCCCCCCCN, C8H19N, computed (gas phase, Å, at the energy minimum)

Rotational constants (GHz): 4.169, 0.423, 0.397

28
CCCCCCCCN C8H19N
H 4.19 -2.95 1.58
H -0.60 3.20 -1.36
C -1.56 2.77 -1.65
C 2.15 -2.48 0.99
H -2.86 1.20 -1.01
H -2.77 4.17 -0.80
H -0.09 -2.12 -0.64
H -2.07 2.06 0.30
C -1.19 -0.55 0.34
H -0.68 0.14 -1.63
C -1.91 1.64 -0.70
C -0.18 -1.70 0.37
H -1.43 2.36 -2.66
H -2.17 -0.95 0.07
H 0.11 1.02 -0.34
N -2.65 3.74 -1.71
C -0.84 0.56 -0.63
H 3.45 -1.63 2.49
H 3.99 -1.36 0.84
C 1.20 -1.30 0.88
H -1.29 -0.14 1.35
H 1.64 -0.55 0.23
H -0.57 -2.50 1.00
C 3.52 -2.09 1.50
H -2.43 4.49 -2.35
H 2.24 -2.96 0.01
H 1.71 -3.24 1.65
H 1.09 -0.83 1.87